Computed isomers (gas phase, 298.15 K, ±1.9 kJ/mol)

**C4H7O5P**

| isomer | enthalpy above the lowest of these (kJ/mol) |
| --- | --- |
| C=CCC(=O)OP(=O)(O)O | 0.0 |
| C#C[C@H](O)COP(=O)(O)O | 162.4 |
| C#C[C@H](CO)OP(=O)(O)O | 168.9 |

**C6H14BNO4**

| isomer | enthalpy above the lowest of these (kJ/mol) |
| --- | --- |
| C[C@H](CB(O)O)OC(=O)CCN | 0.0 |
| CC(=O)O[C@H](CN(C)C)B(O)O | 54.3 |
| CO/C(CCCO)=N/CB(O)O | 100.5 |
| CN[C@H]1OC[C@@H](B(O)O)[C@@H]1OC | 132.9 |

**C6H10O3**

| isomer | enthalpy above the lowest of these (kJ/mol) |
| --- | --- |
| O=C/C=C/[C@H](O)CCO | 0.0 |
| C=CC[C@H](O)[C@@H](O)C=O | 0.1 |
| C#CCC[C@H](O)C(O)O | 60.3 |
| CC#C[C@H](O)[C@H](O)CO | 87.6 |
| C#CC[C@H](O)[C@@H](O)CO | 88.0 |
| C#C[C@H](O)[C@H](O)COC | 150.7 |